## Conformers (calculated, gas phase, atoms numbered as in the SMILES, hydrogens last, ±0.4 kJ/mol)

### N[C@H]1C[C@@H](C(=O)NC2CCCCC2)CC[C@@H]1CCO

conformer,shape,energy above the lowest (kJ/mol)
1,H20-N1-C2-C3 -69°; C3-C4-C5-O6 -166°; C4-C5-N7-C8 174°; C5-N7-C8-C9 161°; C15-C16-C17-C18 -78°; N1 on C2 equatorial; C5 on C4 equatorial; C17 on C16 equatorial; N7 on C8 equatorial; hydrogen bond O19-H···N1 1.93 Å,0.0
2,H20-N1-C2-C3 46°; C3-C4-C5-O6 51°; C4-C5-N7-C8 -174°; C5-N7-C8-C9 -158°; C15-C16-C17-C18 54°; N1 on C2 equatorial; C5 on C4 equatorial; C17 on C16 equatorial; N7 on C8 equatorial,6.6
3,H20-N1-C2-C3 -61°; C3-C4-C5-O6 70°; C4-C5-N7-C8 174°; C5-N7-C8-C9 160°; C15-C16-C17-C18 -82°; N1 on C2 equatorial; C5 on C4 equatorial; C17 on C16 equatorial; N7 on C8 equatorial,7.1
4,H20-N1-C2-C3 47°; C3-C4-C5-O6 66°; C4-C5-N7-C8 175°; C5-N7-C8-C9 -79°; C15-C16-C17-C18 59°; N1 on C2 equatorial; C5 on C4 equatorial; C17 on C16 equatorial; N7 on C8 equatorial,7.2
5,H20-N1-C2-C3 51°; C3-C4-C5-O6 52°; C4-C5-N7-C8 -180°; C5-N7-C8-C9 154°; C15-C16-C17-C18 -77°; N1 on C2 equatorial; C5 on C4 equatorial; C17 on C16 equatorial; N7 on C8 equatorial,11.2

### COc1cc(F)c2c(c1NC(=O)N[C@H]1CCCN1)OC[C@@H]2C

conformer,shape,energy above the lowest (kJ/mol)
1,C1-O2-C3-C4 -111°; C8-C9-N10-C11 -114°; C9-N10-C11-O12 150°; N10-C11-N13-C14 -175°; C11-N13-C14-C15 180°,0.0
2,C1-O2-C3-C4 -2°; C8-C9-N10-C11 -111°; C9-N10-C11-O12 150°; N10-C11-N13-C14 -174°; C11-N13-C14-C15 68°,0.5
3,C1-O2-C3-C4 -3°; C8-C9-N10-C11 63°; C9-N10-C11-O12 -4°; N10-C11-N13-C14 173°; C11-N13-C14-C15 -172°,1.4
4,C1-O2-C3-C4 2°; C8-C9-N10-C11 -65°; C9-N10-C11-O12 6°; N10-C11-N13-C14 -171°; C11-N13-C14-C15 179°,4.6
5,C1-O2-C3-C4 10°; C8-C9-N10-C11 -115°; C9-N10-C11-O12 -6°; N10-C11-N13-C14 169°; C11-N13-C14-C15 128°,10.3

### C/N=C(/COC)COC(F)(F)F

conformer,shape,energy above the lowest (kJ/mol)
1,N2-C3-C4-O5 131°; C3-C4-O5-C6 -70°; N2-C3-C7-O8 -63°; C3-C7-O8-C9 174°; C7-O8-C9-F10 59°,0.0
2,N2-C3-C4-O5 131°; C3-C4-O5-C6 178°; N2-C3-C7-O8 65°; C3-C7-O8-C9 180°; C7-O8-C9-F10 -179°,1.3
3,N2-C3-C4-O5 -133°; C3-C4-O5-C6 -177°; N2-C3-C7-O8 -55°; C3-C7-O8-C9 -86°; C7-O8-C9-F10 -63°,1.7
4,N2-C3-C4-O5 -127°; C3-C4-O5-C6 74°; N2-C3-C7-O8 -57°; C3-C7-O8-C9 -85°; C7-O8-C9-F10 57°,2.4
5,N2-C3-C4-O5 -130°; C3-C4-O5-C6 -177°; N2-C3-C7-O8 -92°; C3-C7-O8-C9 -174°; C7-O8-C9-F10 180°,2.7

### C/N=C(\COC)COC(F)(F)F

conformer,shape,energy above the lowest (kJ/mol)
1,N2-C3-C4-O5 53°; C3-C4-O5-C6 67°; N2-C3-C7-O8 -123°; C3-C7-O8-C9 -165°; C7-O8-C9-F10 63°,0.0
2,N2-C3-C4-O5 -68°; C3-C4-O5-C6 -179°; N2-C3-C7-O8 -124°; C3-C7-O8-C9 -157°; C7-O8-C9-F10 65°,0.9
3,N2-C3-C4-O5 -130°; C3-C4-O5-C6 72°; N2-C3-C7-O8 -128°; C3-C7-O8-C9 -169°; C7-O8-C9-F10 62°,2.0
4,N2-C3-C4-O5 -51°; C3-C4-O5-C6 -65°; N2-C3-C7-O8 -131°; C3-C7-O8-C9 -179°; C7-O8-C9-F10 179°,2.2
5,N2-C3-C4-O5 61°; C3-C4-O5-C6 68°; N2-C3-C7-O8 -128°; C3-C7-O8-C9 -166°; C7-O8-C9-F10 63°,3.6

### COC(=N)C[Si](C)(C)C

conformer,shape,energy above the lowest (kJ/mol)
1,C1-O2-C3-N4 -1°; O2-C3-C5-Si6 -86°; C3-C5-Si6-C7 179°,0.0
2,C1-O2-C3-N4 -2°; O2-C3-C5-Si6 -95°; C3-C5-Si6-C7 44°,10.1
3,C1-O2-C3-N4 -2°; O2-C3-C5-Si6 -91°; C3-C5-Si6-C7 51°,10.2
4,C1-O2-C3-N4 -179°; O2-C3-C5-Si6 -180°; C3-C5-Si6-C7 62°,25.7
5,C1-O2-C3-N4 167°; O2-C3-C5-Si6 -91°; C3-C5-Si6-C7 55°,26.0

### CC(=O)OCN(C=O)CF

conformer,shape,energy above the lowest (kJ/mol)
1,C1-C2-O4-C5 -179°; C2-O4-C5-N6 -77°; O4-C5-N6-C7 -83°; C5-N6-C7-O8 5°; C5-N6-C9-F10 78°,0.0
2,C1-C2-O4-C5 -175°; C2-O4-C5-N6 90°; O4-C5-N6-C7 93°; C5-N6-C7-O8 6°; C5-N6-C9-F10 82°,1.8
3,C1-C2-O4-C5 -176°; C2-O4-C5-N6 81°; O4-C5-N6-C7 -107°; C5-N6-C7-O8 -178°; C5-N6-C9-F10 74°,2.2
4,C1-C2-O4-C5 178°; C2-O4-C5-N6 179°; O4-C5-N6-C7 99°; C5-N6-C7-O8 -1°; C5-N6-C9-F10 -80°,8.4
5,C1-C2-O4-C5 -178°; C2-O4-C5-N6 -178°; O4-C5-N6-C7 -86°; C5-N6-C7-O8 -5°; C5-N6-C9-F10 -79°,10.6